Enthalpies of isomers, calculated (isolated molecules, 298.15 K)

C11H14FN3O (±3 kJ/mol)

isomer: ΔH relative to the lowest isomer listed (kJ/mol)
CC(C)(F)[N@@]1C[C@@H]1C(=O)Nc1ccncc1: 0.0
Cc1n[nH]cc1C#C[C@@]1(N)CCOC[C@H]1F: 184.1
F[C@@H]1CCCC[C@H](C#Cc2conn2)NC1: 344.8

C10H12O3 (±1 kJ/mol)

O=C(/C=C\CCO)Cc1ccco1: 0.5
O=C(/C=C/CCO)Cc1ccco1: 0.0

C10H12O2 (±0.9 kJ/mol)

CC#C[C@@H]1CC[C@@H](C(C)=O)C1=O: 0.2
CC#C[C@@H]1CC[C@H](C(C)=O)C1=O: 0.0